**Tautomeric equilibria (calculated, gas phase, 298.15 K, ±1.5 to 4 kJ/mol)**

tautomer A	tautomer B	ΔH (A to B) (kJ/mol)	ΔG (A to B) (kJ/mol)	B at equilibrium (%)
NC(O)=C1CCCC(C(=O)O)O1	NC(=O)C1CCCC(C(=O)O)O1	-105	-105	>99
NC(=O)C1CCCC(=C(O)O)O1	NC(=O)C1CCCC(C(=O)O)O1	-97	-94	>99
N=C(O)C1CCCC(C(=O)O)O1	NC(=O)C1CCCC(C(=O)O)O1	-55	-56	>99
N=C(O)C1CCCC(=C(O)O)O1	NC(=O)C1CCCC(C(=O)O)O1	-148	-147	>99
OCC1=CNC(=Cc2ccccc2)C=C1	OCc1ccc(Cc2ccccc2)nc1	-69	-70	>99
C=C(O)OC(C#CC)CC(F)F	CC#CC(CC(F)F)OC(C)=O	-115	-119	>99
C#CC1=NC(=C)ON1	C#Cc1noc(C)n1	-135	-138	>99
C=C(O)c1cc(Cc2ccccc2)ccn1	CC(=O)c1cc(Cc2ccccc2)ccn1	-34	-38	>99
COC(O)=C1CC=C1O	COC(=O)C1CCC1=O	-173	-172	>99
COC(=O)C1=C(O)CC1	COC(=O)C1CCC1=O	-25	-28	>99
COC(O)=C1CCC1=O	COC(=O)C1CCC1=O	-60	-63	>99
COC(=O)C1CC=C1O	COC(=O)C1CCC1=O	-57	-59	>99
O=C(c1cnc[nH]1)N(COc1ccccc1)c1ncn[nH]1	O=C(c1c[nH]cn1)N(COc1ccccc1)c1nnc[nH]1	25	25	<1
O=C(c1cnc[nH]1)N(COc1ccccc1)c1nc[nH]n1	O=C(c1c[nH]cn1)N(COc1ccccc1)c1nnc[nH]1	3	7	6
O=C(C1C=NC=N1)N(COc1ccccc1)c1nc[nH]n1	O=C(c1c[nH]cn1)N(COc1ccccc1)c1nnc[nH]1	-82	-80	>99
O=C(C1C=NC=N1)N(COc1ccccc1)c1nnc[nH]1	O=C(c1c[nH]cn1)N(COc1ccccc1)c1nnc[nH]1	-91	-88	>99
C#CN=C(O)c1nc(Br)no1	C#CNC(=O)c1nc(Br)no1	-32	-34	>99